Calculated tautomers (gas phase, 298.15 K, ±0.02 eV)

| tautomer A | tautomer B | ΔH (A to B) (eV) | ΔG (A to B) (eV) |
| --- | --- | --- | --- |
| OC(CCc1ccccc1)=NCBr | O=C(CCc1ccccc1)NCBr | -0.591 | -0.597 |
| OC(=CCc1ccccc1)NCBr | O=C(CCc1ccccc1)NCBr | -0.952 | -0.960 |
| CCC(N=C(O)c1ccccc1)C(C)C | CCC(NC(=O)c1ccccc1)C(C)C | -0.559 | -0.565 |
| CC(=O)NC=C(O)N=[N+]=[N-] | CC(=O)NCC(=O)N=[N+]=[N-] | -0.603 | -0.658 |
| CC(O)=NC=C(O)N=[N+]=[N-] | CC(=O)NCC(=O)N=[N+]=[N-] | -1.080 | -1.111 |
| CC(O)=NCC(=O)N=[N+]=[N-] | CC(=O)NCC(=O)N=[N+]=[N-] | -0.595 | -0.664 |
| C=C(O)NC=C(O)N=[N+]=[N-] | CC(=O)NCC(=O)N=[N+]=[N-] | -1.801 | -1.867 |
| C=C(O)OC1CC(S(C)(=O)=O)CO1 | CC(=O)OC1CC(S(C)(=O)=O)CO1 | -1.084 | -1.114 |
| CC(C)=C1NC=CC=C1Cc1ccccc1 | CC(C)c1ncccc1Cc1ccccc1 | -1.167 | -1.143 |
| OC(=COC(F)(F)F)CC(O)Oc1ccccc1 | O=C(COC(F)(F)F)CC(O)Oc1ccccc1 | -0.417 | -0.408 |
| OC(=CC(O)Oc1ccccc1)COC(F)(F)F | O=C(COC(F)(F)F)CC(O)Oc1ccccc1 | -0.401 | -0.395 |
| OC1=c2ccc(-c3ccccc3)cc2=NC1 | Oc1c[nH]c2cc(-c3ccccc3)ccc12 | -0.906 | -0.951 |
| O=C1CNc2cc(-c3ccccc3)ccc21 | Oc1c[nH]c2cc(-c3ccccc3)ccc12 | 0.153 | 0.105 |
| C#CCC1CCC(=CO)CC1 | C#CCC1CCC(C=O)CC1 | -0.343 | -0.349 |